Heats of reaction (calculated, isolated molecules, 298.15 K, machine-learned potential, ±4 kJ/mol):

reaction: type | reaction enthalpy (kJ/mol) | ΔG (kJ/mol)
Cc1ccc(CC(O)=CN)cc1 + O (water) ⇌ Cc1ccc(CC(O)C(N)O)cc1: reverse of the loss of water | -48.3 | 1.0
Cc1ccc(C(Cl)C(O)C(O)C(=O)O)cc1 + Cl (hydrogen chloride) ⇌ Cc1ccc(CC(O)C(O)C(=O)O)cc1 + ClCl (chlorine): reverse of the chlorination of a saturated carbon | 119.8 | 119.1
Cc1ccc(CC(O)C(=O)C(C)(C)C)cc1 + [H][H] (hydrogen) ⇌ Cc1ccc(CC(O)C(O)C(C)(C)C)cc1: reverse of the loss of hydrogen from the alcohol | -63.2 | -25.7